## Enthalpies of isomers of C18H23N3O, calculated (gas phase, 298.15 K, from a machine-learned potential, ±0.3 kcal/mol)

isomer	enthalpy above the lowest of these (kcal/mol)
NC[C@H]1CN[C@H]2CCC[C@]2(Oc2ccc3cnccc3c2)C1	2.6
NC[C@H]1CN[C@H]2CCC[C@@]2(Oc2ccc3cnccc3c2)C1	2.0
NC[C@H]1CN[C@@H]2CCC[C@]2(Oc2ccc3cnccc3c2)C1	0.8
NC[C@H]1CN[C@@H]2CCC[C@@]2(Oc2ccc3cnccc3c2)C1	0.0